Conformers, calculated (gas phase, atoms numbered as in the SMILES, hydrogens last, from a machine-learned potential, ±0.004 eV)

**COCNc1cccc(-c2ccccc2)c1**

conformer  shape                                                                    relative energy (eV)
1          C1-O2-C3-N4 61°; O2-C3-N4-C5 60°; C3-N4-C5-C6 -173°; C8-C9-C10-C11 141°  0.000
2          C1-O2-C3-N4 64°; O2-C3-N4-C5 83°; C3-N4-C5-C6 157°; C8-C9-C10-C11 -39°   0.006
3          C1-O2-C3-N4 -64°; O2-C3-N4-C5 -82°; C3-N4-C5-C6 24°; C8-C9-C10-C11 140°  0.009
4          C1-O2-C3-N4 61°; O2-C3-N4-C5 59°; C3-N4-C5-C6 11°; C8-C9-C10-C11 -40°    0.010
5          C1-O2-C3-N4 63°; O2-C3-N4-C5 81°; C3-N4-C5-C6 -22°; C8-C9-C10-C11 -39°   0.013

**COc1ccc(C=O)c(N(C)C)c1CN**

conformer  shape                                                                                             relative energy (eV)
1          C1-O2-C3-C4 2°; C5-C6-C7-O8 -3°; C6-C9-N10-C11 121°; C9-C13-C14-N15 105°; C13-C14-N15-H30 -54°    0.000
2          C1-O2-C3-C4 2°; C5-C6-C7-O8 -18°; C6-C9-N10-C11 110°; C9-C13-C14-N15 102°; C13-C14-N15-H30 -179°  0.017
3          C1-O2-C3-C4 -1°; C5-C6-C7-O8 162°; C6-C9-N10-C11 90°; C9-C13-C14-N15 -87°; C13-C14-N15-H30 59°    0.020
4          C1-O2-C3-C4 2°; C5-C6-C7-O8 166°; C6-C9-N10-C11 85°; C9-C13-C14-N15 -76°; C13-C14-N15-H30 71°     0.055
5          C1-O2-C3-C4 3°; C5-C6-C7-O8 -4°; C6-C9-N10-C11 75°; C9-C13-C14-N15 -74°; C13-C14-N15-H30 -169°    0.087

**CO[C@@H]1CC[C@@H]1Oc1ccccc1C**

conformer  shape                                                   relative energy (eV)
1          C1-O2-C3-C4 -179°; C5-C6-O7-C8 170°; C6-O7-C8-C9 9°     0.000
2          C1-O2-C3-C4 174°; C5-C6-O7-C8 80°; C6-O7-C8-C9 -2°      0.003
3          C1-O2-C3-C4 -176°; C5-C6-O7-C8 72°; C6-O7-C8-C9 3°      0.012
4          C1-O2-C3-C4 -172°; C5-C6-O7-C8 -177°; C6-O7-C8-C9 -50°  0.035
5          C1-O2-C3-C4 -82°; C5-C6-O7-C8 74°; C6-O7-C8-C9 2°       0.080